Effects of one substituent (calculated, gas phase):

Length of the C-C bond

substituent	molecule	length of the C-C bond (Å)
acetyl	CC(=O)Cc1cccc(P(=O)(O)O)c1	1.509
hydroxy	O=P(O)(O)c1cccc(CO)c1	1.506
carboxy	O=C(O)Cc1cccc(P(=O)(O)O)c1	1.500
methoxycarbonyl	COC(=O)Cc1cccc(P(=O)(O)O)c1	1.510
acetoxy	CC(=O)OCc1cccc(P(=O)(O)O)c1	1.501

Length of the C=O bond

substituent	molecule	length of the C=O bond (Å)
amino	CC(C)CNC(=O)NCN	1.219
phenyl	CC(C)CNC(=O)NCc1ccccc1	1.220
chloro	CC(C)CNC(=O)NCCl	1.215
H	CNC(=O)NCC(C)C	1.218
hydroxy	CC(C)CNC(=O)NCO	1.223

Length of the N:N bond

substituent	molecule	length of the N:N bond (Å)
4-aminophenyl	C[Si](C)(C)c1cc(-c2ccc(N)cc2)[nH]n1	1.344
4-chlorophenyl	C[Si](C)(C)c1cc(-c2ccc(Cl)cc2)[nH]n1	1.343
cyclobutyl	C[Si](C)(C)c1cc(C2CCC2)[nH]n1	1.345
dihydroxyboryl	C[Si](C)(C)c1cc(B(O)O)[nH]n1	1.334
cyclopropyl	C[Si](C)(C)c1cc(C2CC2)[nH]n1	1.345